Computed positions (Å), relaxed positions (Å), forces (eV/Å, ±0.009) and work on the way back, half of force times distance (eV), distorted molecules. Atoms in the order of the SMILES, hydrogens last

**C/N=C(\Cc1cccs1)C(C)C**

atom x y z x0 y0 z0 Fx Fy Fz work
C1 1.511 0.589 -2.141 1.490 0.554 -2.115 -0.124 -3.118 3.706 0.104
N2 1.156 1.190 -0.804 1.233 1.164 -0.826 10.950 0.548 -6.374 0.485
C3 0.130 1.084 -0.298 0.095 1.060 -0.268 -10.946 -2.362 3.672 0.275
C4 -1.128 0.285 -0.908 -1.102 0.321 -0.846 0.245 1.776 0.449 0.049
C5 -1.040 -1.189 -0.824 -0.981 -1.172 -0.722 3.903 -0.217 2.072 0.219
C6 0.116 -1.918 -0.303 0.090 -1.919 -0.319 -2.139 1.037 -1.628 0.040
C7 -0.137 -3.327 -0.390 -0.167 -3.320 -0.340 4.117 0.712 1.873 -0.012
C8 -1.349 -3.568 -0.781 -1.430 -3.612 -0.760 -4.957 -3.037 -1.150 0.255
S9 -2.334 -2.197 -1.121 -2.311 -2.190 -1.129 0.066 -0.869 -0.348 -0.001
C10 -0.129 1.729 1.005 -0.132 1.711 1.079 -0.100 -2.711 3.161 0.142
C11 -0.508 0.616 2.227 -0.464 0.655 2.137 3.421 1.120 -2.963 0.230
C12 0.984 2.519 1.492 1.042 2.566 1.524 1.202 4.084 0.879 0.145
H13 0.655 0.126 -2.585 0.645 0.032 -2.568 -0.468 -0.655 -0.277 0.031
H14 2.355 -0.207 -2.006 2.306 -0.158 -2.001 -1.566 1.547 -0.147 0.076
H15 1.811 1.309 -2.771 1.838 1.330 -2.796 1.414 2.713 -1.935 0.072
H16 -1.250 0.665 -1.929 -1.228 0.596 -1.896 0.043 -0.342 -0.043 0.012
H17 -2.026 0.651 -0.389 -2.002 0.656 -0.328 0.194 -0.134 0.032 0.003
H18 1.055 -1.470 0.035 1.029 -1.478 -0.017 -0.518 -0.025 -0.285 0.014
H19 0.613 -4.100 -0.065 0.554 -4.069 -0.054 -1.018 0.886 -0.487 0.041
H20 -1.887 -4.551 -0.842 -1.890 -4.580 -0.868 0.865 1.042 0.005 -0.016
H21 -0.951 2.344 1.026 -1.013 2.351 0.963 -2.294 1.265 -0.656 0.096
H22 -1.256 0.025 1.812 -1.307 0.027 1.849 -1.470 -1.212 -0.113 0.034
H23 -0.746 1.133 3.114 -0.707 1.137 3.083 -0.441 0.516 0.845 -0.021
H24 0.435 0.014 2.353 0.396 0.005 2.300 -1.048 0.448 0.080 0.016
H25 0.782 3.064 2.473 0.805 3.056 2.469 -0.214 -0.728 -1.172 0.003
H26 1.321 3.348 0.781 1.287 3.324 0.784 -0.562 -1.113 0.701 0.024
H27 1.848 1.973 1.695 1.928 1.950 1.666 1.443 -1.170 0.103 0.070

Sum of the work: 2.385 eV. Energy above the relaxed shape: 2.353 eV

**[O-]/[O+]=C\CCO**

atom x y z x0 y0 z0 Fx Fy Fz work
O1 0.208 -2.089 1.124 0.247 -2.107 1.111 0.895 0.366 -0.536 0.018
O2 1.359 -1.579 0.455 1.330 -1.606 0.453 -0.076 -1.350 1.752 0.018
C3 1.175 -0.709 -0.397 1.116 -0.729 -0.436 -3.773 0.024 -0.768 0.126
C4 -0.266 -0.311 -0.735 -0.245 -0.266 -0.760 3.620 4.635 -1.196 0.157
C5 -0.753 0.673 0.361 -0.766 0.675 0.318 -0.451 -0.356 -2.524 0.057
O6 0.069 1.814 0.281 0.076 1.821 0.299 -0.069 1.104 1.651 0.018
H7 2.019 -0.381 -0.904 2.026 -0.371 -0.896 1.543 0.673 -0.677 0.006
H8 -0.243 0.263 -1.764 -0.233 0.251 -1.718 -0.011 -0.969 1.991 0.052
H9 -0.861 -1.113 -0.830 -0.892 -1.144 -0.801 -1.965 -2.955 -0.007 0.076
H10 -1.779 0.906 0.066 -1.798 0.944 0.083 -0.097 0.139 0.403 0.007
H11 -0.713 0.182 1.287 -0.736 0.172 1.283 0.029 -0.524 1.356 0.000
H12 -0.092 2.343 1.109 -0.125 2.359 1.066 0.354 -0.789 -1.445 0.019

Sum of the work: 0.553 eV. Energy above the relaxed shape: 0.553 eV

**CCC(=O)[C@@H](O)S**

atom x y z x0 y0 z0 Fx Fy Fz work
C1 -1.582 1.407 0.702 -1.609 1.370 0.679 -2.860 -1.385 -2.184 0.089
C2 -0.735 0.112 0.633 -0.846 0.060 0.720 -7.393 2.479 9.338 0.752
C3 0.051 -0.062 -0.352 0.043 -0.144 -0.474 6.042 -3.815 -11.752 0.849
O4 -0.093 0.416 -1.467 -0.026 0.521 -1.486 -0.191 1.868 -0.996 0.101
C5 1.037 -1.233 -0.550 1.083 -1.257 -0.421 -1.680 0.262 12.970 0.795
O6 1.450 -1.689 -1.580 1.439 -1.658 -1.696 1.139 1.059 -11.842 0.697
S7 2.517 -0.629 0.600 2.481 -0.632 0.588 -0.200 -0.165 0.281 0.002
H8 -2.283 1.432 -0.301 -2.206 1.442 -0.226 2.089 0.530 2.430 0.174
H9 -0.904 2.173 0.846 -0.924 2.215 0.691 0.961 2.132 -0.485 0.073
H10 -2.299 1.487 1.557 -2.270 1.451 1.540 0.745 -0.750 -0.579 0.029
H11 -1.534 -0.622 0.661 -1.532 -0.793 0.732 0.490 -0.959 0.046 0.084
H12 -0.161 0.081 1.527 -0.237 -0.031 1.620 0.233 -0.581 1.187 0.079
H13 0.781 -2.134 0.143 0.713 -2.112 0.146 -0.194 1.513 -0.655 0.022
H14 1.254 -0.886 -2.342 1.223 -0.909 -2.272 0.656 -2.727 2.518 0.109
H15 2.737 0.470 -0.096 2.671 0.473 -0.143 0.163 0.539 -0.278 0.002

Sum of the work: 3.858 eV. Energy above the relaxed shape: 3.607 eV